Distorted molecules, calculated positions (Å) and forces (eV/Å, ±0.009). Atoms in the order of the SMILES, hydrogens last

## O=[N+]([O-])c1ccc(/C=C\c2ccccc2)cc1

Energy above the relaxed shape: 3.439 eV

28
positions, forces
O -1.803 -4.607 0.423 -1.160 -0.666 3.035
N -1.473 -4.254 -0.640 1.659 -0.477 -5.758
O -1.706 -4.917 -1.734 0.411 1.904 2.558
C -0.587 -3.054 -0.766 0.075 0.148 -1.609
C -0.073 -2.616 -1.995 -3.288 -5.903 -2.660
C 0.691 -1.544 -2.181 0.274 1.598 -0.155
C 0.915 -0.764 -1.063 1.724 0.377 1.120
C 1.833 0.380 -1.220 -2.072 3.989 3.442
C 1.787 1.662 -0.557 -4.876 -6.947 0.037
C 0.679 2.071 0.413 -1.738 -2.493 -5.541
C 1.007 2.792 1.460 -0.218 1.671 4.059
C 0.034 3.140 2.415 -0.274 -0.094 -1.443
C -1.321 2.817 2.081 2.988 7.097 12.619
C -1.625 2.257 1.035 -6.939 -5.299 -8.647
C -0.745 1.835 0.098 3.925 -0.841 -0.839
C 0.516 -1.270 0.204 2.136 5.519 1.121
C -0.250 -2.315 0.330 -3.964 -4.534 3.476
H -0.382 -3.341 -2.901 0.817 1.889 2.017
H 0.976 -1.249 -3.183 0.227 0.028 0.195
H 2.561 0.261 -1.933 1.684 -0.232 -1.579
H 2.476 2.313 -0.798 3.480 3.294 -1.022
H 2.020 3.030 1.665 0.822 0.196 0.063
H 0.359 3.725 3.269 -0.497 -0.211 0.052
H -2.053 3.232 2.909 1.071 -1.217 -2.040
H -2.747 2.019 0.834 1.984 0.513 0.252
H -1.037 1.267 -0.805 0.259 0.552 0.688
H 0.692 -0.634 1.143 0.068 -0.959 -1.656
H -0.751 -2.700 1.323 1.425 1.099 -1.785

Bond to hydrogen, length, relaxed length, force on H away from its neighbour:
C5–H18 1.201 1.078 -2.873
C6–H19 1.083 1.081 -0.113
C8–H20 1.026 1.085 2.319
C9–H21 0.978 1.085 4.896
C11–H22 1.061 1.082 0.841
C12–H23 1.085 1.081 -0.222
C13–H24 1.181 1.081 -2.523
C14–H25 1.164 1.080 -2.060
C15–H26 1.106 1.081 -0.914
C16–H27 1.148 1.080 -1.876
C17–H28 1.177 1.078 -2.472

## CC(=O)O/C=C/C=C\C=C\CCl

Energy above the relaxed shape: 5.524 eV

23
positions, forces
C 1.634 -2.896 3.710 -0.462 -5.008 0.662
C 0.352 -2.239 3.395 18.709 1.264 -12.247
O -0.515 -2.322 3.953 -20.189 -1.224 12.599
O 0.458 -1.605 2.151 3.626 -1.043 0.586
C -0.497 -0.806 1.736 -0.564 -3.988 5.433
C -0.394 -0.202 0.681 1.141 6.118 -10.472
C -1.565 0.511 -0.020 -1.120 -6.687 11.692
C -1.607 1.255 -0.962 5.585 5.664 -10.331
C -0.346 1.547 -1.958 -1.141 -0.788 -0.154
C -0.384 2.165 -3.174 -2.103 1.511 2.063
C 0.772 2.456 -4.129 -3.710 -7.684 1.386
Cl 0.227 1.732 -5.657 -0.006 0.375 -0.979
H 1.584 -3.420 4.729 -0.337 0.832 -1.439
H 2.477 -2.347 3.750 2.526 2.359 -0.232
H 1.875 -3.757 2.972 -0.644 1.509 0.949
H -1.284 -0.951 2.368 -2.907 0.485 1.066
H 0.633 -0.118 0.076 -2.362 -0.582 1.602
H -2.601 0.460 0.581 2.329 -0.352 -1.148
H -2.426 1.673 -1.357 -3.065 1.501 -0.971
H 0.579 1.022 -1.788 0.224 -0.177 0.645
H -1.376 2.726 -3.317 1.544 -0.760 -0.538
H 0.908 3.394 -4.149 1.485 6.714 -0.790
H 1.562 1.810 -3.880 1.441 -0.038 0.619

Bond to hydrogen, length, relaxed length, force on H away from its neighbour:
C1–H13 1.147 1.084 -1.644
C1–H14 1.007 1.088 3.392
C1–H15 1.159 1.088 -1.859
C5–H16 1.020 1.079 2.835
C6–H17 1.195 1.082 -2.882
C7–H18 1.199 1.083 -2.573
C8–H19 1.001 1.083 3.519
C9–H20 1.077 1.083 0.380
C10–H21 1.149 1.083 -1.638
C11–H22 0.948 1.086 6.873
C11–H23 1.050 1.085 1.254

## c1ccc(C[C@H]2COO2)cc1

Energy above the relaxed shape: 0.263 eV

21
positions, forces
C 2.184 1.266 -1.605 0.016 -0.014 0.004
C 0.966 1.902 -1.401 -0.016 0.051 0.007
C -0.133 1.176 -0.951 0.014 -0.009 -0.014
C -0.031 -0.191 -0.703 -0.014 -0.030 -0.030
C -1.202 -0.963 -0.157 0.185 0.115 -0.214
C -1.063 -1.123 1.338 2.590 1.745 -0.840
C -1.297 0.076 2.228 0.669 0.837 -0.036
O -2.228 -0.710 3.008 0.241 -0.359 -0.529
O -2.126 -1.709 1.894 -3.980 -2.514 1.742
C 1.198 -0.820 -0.913 -0.002 0.003 0.003
C 2.298 -0.098 -1.360 -0.029 0.000 0.001
H 3.038 1.827 -1.955 0.002 0.006 -0.003
H 0.867 2.961 -1.593 0.004 -0.026 -0.001
H -1.083 1.674 -0.804 -0.007 0.006 0.004
H -2.138 -0.445 -0.368 -0.004 -0.003 0.021
H -1.257 -1.952 -0.615 -0.004 -0.016 0.004
H -0.156 -1.676 1.595 0.344 0.127 -0.128
H -0.469 0.433 2.834 -0.013 0.067 0.005
H -1.803 0.906 1.732 -0.013 0.011 0.014
H 1.289 -1.884 -0.730 0.000 0.013 -0.006
H 3.241 -0.600 -1.521 0.019 -0.011 -0.003

Bond to hydrogen, length, relaxed length, force on H away from its neighbour:
C1–H12 1.080 1.080 0.006
C2–H13 1.081 1.081 -0.026
C3–H14 1.083 1.083 0.009
C5–H15 1.090 1.090 -0.002
C5–H16 1.091 1.091 0.013
C6–H17 1.093 1.093 0.191
C7–H18 1.086 1.086 0.015
C7–H19 1.091 1.091 0.008
C10–H20 1.083 1.083 -0.014
C11–H21 1.080 1.080 0.022

## CN(C)C/C(O)=C/Br

Energy above the relaxed shape: 2.497 eV

18
positions, forces
C -0.565 -1.433 -0.569 -0.007 0.028 0.009
N -0.872 -0.202 0.148 0.091 0.004 -0.068
C -1.766 -0.471 1.262 0.023 0.057 0.030
C 0.351 0.451 0.597 0.324 -0.117 0.079
C 1.050 1.054 -0.589 -10.208 -0.018 1.233
O 0.225 1.639 -1.483 -2.769 0.435 -0.413
C 2.181 1.182 -0.945 14.360 -3.501 4.291
Br 3.246 1.865 -2.170 0.660 1.237 -2.154
H 0.092 -1.218 -1.409 0.001 0.006 -0.003
H -0.072 -2.169 0.080 0.006 -0.005 0.005
H -1.487 -1.867 -0.950 -0.001 -0.003 -0.010
H -2.688 -0.909 0.887 0.001 0.002 -0.009
H -1.324 -1.165 1.989 0.005 -0.009 0.013
H -2.007 0.460 1.773 -0.001 -0.019 -0.012
H 0.063 1.255 1.278 0.049 0.026 -0.039
H 1.025 -0.228 1.135 0.031 0.008 -0.025
H -0.662 1.316 -1.253 -0.104 0.132 -0.221
H 3.020 0.580 0.000 -2.462 1.735 -2.703

Bond to hydrogen, length, relaxed length, force on H away from its neighbour:
C1–H9 1.088 1.088 0.004
C1–H10 1.098 1.098 0.009
C1–H11 1.088 1.088 0.006
C3–H12 1.087 1.087 0.001
C3–H13 1.098 1.098 0.016
C3–H14 1.089 1.089 -0.022
C4–H15 1.092 1.092 -0.018
C4–H16 1.098 1.098 0.002
O6–H17 0.972 0.972 -0.001
C7–H18 1.400 1.076 -4.047

## OO/C=C/CBr

Energy above the relaxed shape: 2.731 eV

11
positions, forces
O 2.224 -0.487 -1.042 -0.842 3.512 -5.425
O 0.810 -0.644 -1.940 1.079 0.316 4.328
C -0.131 -0.430 -0.817 2.724 -0.811 -3.303
C 0.190 -0.047 0.407 -7.477 -0.144 -0.130
C -1.139 0.228 1.294 6.716 2.329 -1.561
Br -1.462 2.050 1.618 -0.105 0.839 0.119
H 2.392 0.365 -1.766 -0.001 -3.400 3.283
H -0.973 -0.769 -1.382 -1.422 0.402 0.949
H 1.052 0.143 0.835 4.054 0.838 1.438
H -1.871 -0.178 0.845 -5.454 -2.233 -3.755
H -1.126 -0.269 2.151 0.729 -1.648 4.056

Bond to hydrogen, length, relaxed length, force on H away from its neighbour:
O1–H7 1.131 0.964 -4.665
C3–H8 1.069 1.082 0.491
C4–H9 0.981 1.079 4.352
C5–H10 0.950 1.084 6.932
C5–H11 0.991 1.084 4.345

## CS(=O)(=O)CO/C=C/[SiH3]

Energy above the relaxed shape: 0.813 eV

19
positions, forces
C -1.666 -0.106 -2.367 -1.159 -2.218 2.314
S -2.030 0.687 -0.796 0.667 3.751 -1.196
O -0.998 1.777 -0.645 -2.482 -2.555 -0.124
O -3.466 1.008 -0.709 2.300 -0.762 0.108
C -1.643 -0.539 0.411 0.483 -0.483 0.610
O -0.340 -1.067 0.346 -1.988 -0.267 -0.487
C 0.594 -0.311 0.910 4.480 -0.763 -1.397
C 1.921 -0.647 0.662 -2.325 1.522 1.996
Si 3.197 0.373 1.541 1.698 -3.026 -0.894
H -1.800 0.581 -3.125 -0.132 1.511 -1.409
H -2.392 -0.951 -2.471 0.608 0.694 0.001
H -0.668 -0.487 -2.270 0.495 -0.048 -0.193
H -2.316 -1.353 0.314 -0.706 -0.699 -0.270
H -1.838 -0.054 1.355 -0.063 0.305 0.385
H 0.319 0.603 1.360 -0.514 0.778 0.564
H 2.098 -1.591 0.209 0.206 -0.551 -0.581
H 4.219 0.788 0.598 0.180 0.526 -0.397
H 4.061 -0.496 2.459 -0.710 0.450 -0.185
H 2.589 1.402 2.211 -1.037 1.836 1.154

Bond to hydrogen, length, relaxed length, force on H away from its neighbour:
C1–H10 1.032 1.087 2.058
C1–H11 1.119 1.087 -0.919
C1–H12 1.073 1.086 0.460
C5–H13 1.061 1.086 1.009
C5–H14 1.079 1.093 0.485
C7–H15 1.055 1.083 1.048
C8–H16 1.062 1.085 0.772
Si9–H17 1.451 1.476 0.535
Si9–H18 1.531 1.477 -0.767
Si9–H19 1.370 1.476 2.403